**Effects of one substituent, computed (isolated molecules, 298.15 K, machine-learned potential, ±0.02 eV)**

Bond dissociation enthalpy

{"substituent": "vinyl", "molecule": "C=CCOC(=O)CBr", "product": "C=C[CH]OC(=O)CBr + [H]", "bond_dissociation_enthalpy_ev": 3.629}
{"substituent": "phenyl", "molecule": "O=C(CBr)OCc1ccccc1", "product": "O=C(CBr)O[CH]c1ccccc1 + [H]", "bond_dissociation_enthalpy_ev": 3.758}
{"substituent": "4-pyridyl", "molecule": "O=C(CBr)OCc1ccncc1", "product": "O=C(CBr)O[CH]c1ccncc1 + [H]", "bond_dissociation_enthalpy_ev": 3.758}
{"substituent": "ethynyl", "molecule": "C#CCOC(=O)CBr", "product": "C#C[CH]OC(=O)CBr + [H]", "bond_dissociation_enthalpy_ev": 3.808}
{"substituent": "formyl", "molecule": "O=CCOC(=O)CBr", "product": "O=C[CH]OC(=O)CBr + [H]", "bond_dissociation_enthalpy_ev": 3.874}
{"substituent": "acetyl", "molecule": "CC(=O)COC(=O)CBr", "product": "CC(=O)[CH]OC(=O)CBr + [H]", "bond_dissociation_enthalpy_ev": 3.929}
{"substituent": "cyano", "molecule": "N#CCOC(=O)CBr", "product": "N#C[CH]OC(=O)CBr + [H]", "bond_dissociation_enthalpy_ev": 3.947}
{"substituent": "carboxy", "molecule": "O=C(O)COC(=O)CBr", "product": "O=C(O)[CH]OC(=O)CBr + [H]", "bond_dissociation_enthalpy_ev": 4.065}
{"substituent": "methoxycarbonyl", "molecule": "COC(=O)COC(=O)CBr", "product": "COC(=O)[CH]OC(=O)CBr + [H]", "bond_dissociation_enthalpy_ev": 4.090}
{"substituent": "methylthio", "molecule": "CSCOC(=O)CBr", "product": "CS[CH]OC(=O)CBr + [H]", "bond_dissociation_enthalpy_ev": 4.098}
{"substituent": "carbamoyl", "molecule": "NC(=O)COC(=O)CBr", "product": "NC(=O)[CH]OC(=O)CBr + [H]", "bond_dissociation_enthalpy_ev": 4.122}
{"substituent": "cyclopropyl", "molecule": "O=C(CBr)OCC1CC1", "product": "O=C(CBr)O[CH]C1CC1 + [H]", "bond_dissociation_enthalpy_ev": 4.180}
{"substituent": "mercapto", "molecule": "O=C(CBr)OCS", "product": "O=C(CBr)O[CH]S + [H]", "bond_dissociation_enthalpy_ev": 4.205}
{"substituent": "dimethylamino", "molecule": "CN(C)COC(=O)CBr", "product": "CN(C)[CH]OC(=O)CBr + [H]", "bond_dissociation_enthalpy_ev": 4.206}
{"substituent": "amino", "molecule": "NCOC(=O)CBr", "product": "N[CH]OC(=O)CBr + [H]", "bond_dissociation_enthalpy_ev": 4.207}
{"substituent": "methyl", "molecule": "CCOC(=O)CBr", "product": "C[CH]OC(=O)CBr + [H]", "bond_dissociation_enthalpy_ev": 4.255}
{"substituent": "hydroxy", "molecule": "O=C(CBr)OCO", "product": "O=C(CBr)O[CH]O + [H]", "bond_dissociation_enthalpy_ev": 4.272}
{"substituent": "methoxy", "molecule": "COCOC(=O)CBr", "product": "CO[CH]OC(=O)CBr + [H]", "bond_dissociation_enthalpy_ev": 4.273}
{"substituent": "ethyl", "molecule": "CCCOC(=O)CBr", "product": "CC[CH]OC(=O)CBr + [H]", "bond_dissociation_enthalpy_ev": 4.274}
{"substituent": "methoxymethyl", "molecule": "COCCOC(=O)CBr", "product": "COC[CH]OC(=O)CBr + [H]", "bond_dissociation_enthalpy_ev": 4.279}
{"substituent": "chloro", "molecule": "O=C(CBr)OCCl", "product": "O=C(CBr)O[CH]Cl + [H]", "bond_dissociation_enthalpy_ev": 4.285}
{"substituent": "isopropyl", "molecule": "CC(C)COC(=O)CBr", "product": "CC(C)[CH]OC(=O)CBr + [H]", "bond_dissociation_enthalpy_ev": 4.290}
{"substituent": "benzyl", "molecule": "O=C(CBr)OCCc1ccccc1", "product": "O=C(CBr)O[CH]Cc1ccccc1 + [H]", "bond_dissociation_enthalpy_ev": 4.291}
{"substituent": "phenoxy", "molecule": "O=C(CBr)OCOc1ccccc1", "product": "O=C(CBr)O[CH]Oc1ccccc1 + [H]", "bond_dissociation_enthalpy_ev": 4.292}
{"substituent": "tert-butyl", "molecule": "CC(C)(C)COC(=O)CBr", "product": "CC(C)(C)[CH]OC(=O)CBr + [H]", "bond_dissociation_enthalpy_ev": 4.296}
{"substituent": "aminomethyl", "molecule": "NCCOC(=O)CBr", "product": "NC[CH]OC(=O)CBr + [H]", "bond_dissociation_enthalpy_ev": 4.298}
{"substituent": "acetamido", "molecule": "CC(=O)NCOC(=O)CBr", "product": "CC(=O)N[CH]OC(=O)CBr + [H]", "bond_dissociation_enthalpy_ev": 4.310}
{"substituent": "methylsulfonyl", "molecule": "CS(=O)(=O)COC(=O)CBr", "product": "CS(=O)(=O)[CH]OC(=O)CBr + [H]", "bond_dissociation_enthalpy_ev": 4.316}
{"substituent": "H", "molecule": "COC(=O)CBr", "product": "[CH2]OC(=O)CBr + [H]", "bond_dissociation_enthalpy_ev": 4.325}
{"substituent": "bromo", "molecule": "O=C(CBr)OCBr", "product": "O=C(CBr)O[CH]Br + [H]", "bond_dissociation_enthalpy_ev": 4.326}
{"substituent": "hydroxymethyl", "molecule": "O=C(CBr)OCCO", "product": "O=C(CBr)O[CH]CO + [H]", "bond_dissociation_enthalpy_ev": 4.340}
{"substituent": "trifluoromethyl", "molecule": "O=C(CBr)OCC(F)(F)F", "product": "O=C(CBr)O[CH]C(F)(F)F + [H]", "bond_dissociation_enthalpy_ev": 4.350}
{"substituent": "nitro", "molecule": "O=C(CBr)OC[N+](=O)[O-]", "product": "O=C(CBr)O[CH][N+](=O)[O-] + [H]", "bond_dissociation_enthalpy_ev": 4.357}
{"substituent": "acetoxy", "molecule": "CC(=O)OCOC(=O)CBr", "product": "CC(=O)O[CH]OC(=O)CBr + [H]", "bond_dissociation_enthalpy_ev": 4.391}
{"substituent": "fluoro", "molecule": "O=C(CBr)OCF", "product": "O=C(CBr)O[CH]F + [H]", "bond_dissociation_enthalpy_ev": 4.438}

Deprotonation enthalpy

{"substituent": "methylsulfonyl", "molecule": "CS(=O)(=O)c1ccc(-c2ccccc2)[nH]1", "product": "CS(=O)(=O)c1ccc(-c2ccccc2)[n-]1", "deprotonation_enthalpy_ev": 14.386}
{"substituent": "methoxycarbonyl", "molecule": "COC(=O)c1ccc(-c2ccccc2)[nH]1", "product": "COC(=O)c1ccc(-c2ccccc2)[n-]1", "deprotonation_enthalpy_ev": 14.827}
{"substituent": "hydroxymethyl", "molecule": "OCc1ccc(-c2ccccc2)[nH]1", "product": "OCc1ccc(-c2ccccc2)[n-]1", "deprotonation_enthalpy_ev": 14.833}
{"substituent": "mercapto", "molecule": "Sc1ccc(-c2ccccc2)[nH]1", "product": "Sc1ccc(-c2ccccc2)[n-]1", "deprotonation_enthalpy_ev": 14.854}
{"substituent": "methylthio", "molecule": "CSc1ccc(-c2ccccc2)[nH]1", "product": "CSc1ccc(-c2ccccc2)[n-]1", "deprotonation_enthalpy_ev": 14.876}
{"substituent": "trimethylsilyl", "molecule": "C[Si](C)(C)c1ccc(-c2ccccc2)[nH]1", "product": "C[Si](C)(C)c1ccc(-c2ccccc2)[n-]1", "deprotonation_enthalpy_ev": 15.006}
{"substituent": "aminomethyl", "molecule": "NCc1ccc(-c2ccccc2)[nH]1", "product": "NCc1ccc(-c2ccccc2)[n-]1", "deprotonation_enthalpy_ev": 15.021}
{"substituent": "cyclobutyl", "molecule": "c1ccc(-c2ccc(C3CCC3)[nH]2)cc1", "product": "c1ccc(-c2ccc(C3CCC3)[n-]2)cc1", "deprotonation_enthalpy_ev": 15.027}
{"substituent": "amino", "molecule": "Nc1ccc(-c2ccccc2)[nH]1", "product": "Nc1ccc(-c2ccccc2)[n-]1", "deprotonation_enthalpy_ev": 15.044}
{"substituent": "allyl", "molecule": "C=CCc1ccc(-c2ccccc2)[nH]1", "product": "C=CCc1ccc(-c2ccccc2)[n-]1", "deprotonation_enthalpy_ev": 15.076}
{"substituent": "H", "molecule": "c1ccc(-c2ccc[nH]2)cc1", "product": "c1ccc(-c2ccc[n-]2)cc1", "deprotonation_enthalpy_ev": 15.131}

Proton affinity

{"substituent": "bromo", "molecule": "O=C(OCBr)OCOc1ccccc1", "product": "[OH+]=C(OCBr)OCOc1ccccc1", "proton_affinity_ev": 8.532}
{"substituent": "H", "molecule": "COC(=O)OCOc1ccccc1", "product": "COC(=[OH+])OCOc1ccccc1", "proton_affinity_ev": 8.697}
{"substituent": "acetyl", "molecule": "CC(=O)COC(=O)OCOc1ccccc1", "product": "CC(=O)COC(=[OH+])OCOc1ccccc1", "proton_affinity_ev": 8.801}
{"substituent": "methylthio", "molecule": "CSCOC(=O)OCOc1ccccc1", "product": "CSCOC(=[OH+])OCOc1ccccc1", "proton_affinity_ev": 8.867}
{"substituent": "ethyl", "molecule": "CCCOC(=O)OCOc1ccccc1", "product": "CCCOC(=[OH+])OCOc1ccccc1", "proton_affinity_ev": 8.887}
{"substituent": "hydroxymethyl", "molecule": "O=C(OCCO)OCOc1ccccc1", "product": "OCCOC(=[OH+])OCOc1ccccc1", "proton_affinity_ev": 9.084}